# Conformers of CCOCC[C@H]1[C@H](C=O)Cc2c(C)cnnc2SC[C@@H]1NC (calculated, gas phase, atoms numbered as in the SMILES, hydrogens last, from a machine-learned potential, ±0.1 kcal/mol)

conformer: shape | relative energy (kcal/mol)
- 1: C1-C2-O3-C4 76°; C2-O3-C4-C5 -177°; O3-C4-C5-C6 66°; C4-C5-C6-C7 94°; C6-C7-C8-O9 -118° | 0.00
- 2: C1-C2-O3-C4 177°; C2-O3-C4-C5 78°; O3-C4-C5-C6 70°; C4-C5-C6-C7 -73°; C6-C7-C8-O9 124° | 0.18
- 3: C1-C2-O3-C4 -178°; C2-O3-C4-C5 82°; O3-C4-C5-C6 78°; C4-C5-C6-C7 -68°; C6-C7-C8-O9 -3° | 0.47
- 4: C1-C2-O3-C4 -179°; C2-O3-C4-C5 -178°; O3-C4-C5-C6 -175°; C4-C5-C6-C7 167°; C6-C7-C8-O9 -112° | 1.34
- 5: C1-C2-O3-C4 177°; C2-O3-C4-C5 70°; O3-C4-C5-C6 48°; C4-C5-C6-C7 56°; C6-C7-C8-O9 141° | 1.35